**Conformers (computed, gas phase, atoms numbered as in the SMILES, hydrogens last, ±0.1 kcal/mol)**

O=C(O)N1CCN(Cl)CC1:

| conformer | shape | relative energy (kcal/mol) |
| --- | --- | --- |
| 1 | O1-C2-O3-H11 0°; O1-C2-N4-C5 6° | 0.00 |
| 2 | O1-C2-O3-H11 1°; O1-C2-N4-C5 168° | 1.48 |
| 3 | O1-C2-O3-H11 -1°; O1-C2-N4-C5 -176° | 6.59 |

O=C(O)N1CCN(c2ccccc2)CC1:

| conformer | shape | relative energy (kcal/mol) |
| --- | --- | --- |
| 1 | O1-C2-O3-H16 1°; O1-C2-N4-C5 177°; C6-N7-C8-C9 3° | 0.00 |
| 2 | O1-C2-O3-H16 0°; O1-C2-N4-C5 -2°; C6-N7-C8-C9 27° | 1.28 |
| 3 | O1-C2-O3-H16 0°; O1-C2-N4-C5 -178°; C6-N7-C8-C9 175° | 1.33 |
| 4 | O1-C2-O3-H16 1°; O1-C2-N4-C5 1°; C6-N7-C8-C9 4° | 1.69 |
| 5 | O1-C2-O3-H16 -176°; O1-C2-N4-C5 179°; C6-N7-C8-C9 2° | 7.33 |

O=CN1CCN(Br)CC1:

| conformer | shape | relative energy (kcal/mol) |
| --- | --- | --- |
| 1 | O1-C2-N3-C4 2° | 0.00 |
| 2 | O1-C2-N3-C4 176° | 6.24 |